Dissociation curves (calculated, isolated molecules, molecules kept rigid in the shapes that they have in contact, zero with the same shapes far apart, machine-learned potential, ±0.4 kJ/mol):

CC(=O)O (acetic acid) and OCCO (ethylene glycol), H···O:

distance (Å)  energy (kJ/mol)
1.38          -16.0
1.58          -42.2
1.78          -47.8
1.98          -44.9
2.18          -39.0
2.48          -29.4
2.78          -21.5
3.28          -12.5
3.78          -7.5
4.78          -3.1
5.78          -1.5
7.78          -0.5

[Cl-] (chloride) and S (hydrogen sulfide), Cl···H:

distance (Å)  energy (kJ/mol)
1.65          -34.4
1.85          -54.5
2.05          -59.0
2.25          -56.5
2.45          -51.2
2.75          -42.2
3.05          -34.0
3.55          -23.9
4.05          -17.2
5.05          -9.7
6.05          -5.9
8.05          -3.1

[SH-] (hydrosulfide) and CSSC (dimethyl disulfide), S···H:

distance (Å)  energy (kJ/mol)
2.23          -46.8
2.43          -54.4
2.63          -56.3
2.83          -55.0
3.03          -52.1
3.33          -46.4
3.63          -40.5
4.13          -31.7
4.63          -24.9
5.63          -15.7
6.63          -10.4
8.63          -5.9

CC[C@@H]1CCO1 and CCl (chloromethane), C···Cl:

distance (Å)  energy (kJ/mol)
3.26          -9.4
3.46          -17.5
3.66          -19.3
3.86          -18.3
4.06          -16.1
4.36          -12.5
4.66          -9.4
5.16          -5.8
5.66          -3.7
6.66          -1.7
7.66          -0.9
9.66          -0.4

C/C=C/P and CCO (ethanol), C···H:

distance (Å)  energy (kJ/mol)
2.00          -8.0
2.20          -16.3
2.40          -18.2
2.60          -17.1
2.80          -14.9
3.10          -11.3
3.40          -8.2
3.90          -4.7
4.40          -2.8
5.40          -1.0
6.40          -0.4
8.40          -0.1

c1cc[nH]c1 (pyrrole) and CC(=O)O (acetic acid), H···O:

distance (Å)  energy (kJ/mol)
1.60          -10.2
1.80          -24.6
2.00          -27.8
2.20          -26.1
2.40          -22.8
2.70          -17.5
3.00          -13.1
3.50          -8.1
4.00          -5.2
5.00          -2.4
6.00          -1.3
8.00          -0.5